Computed vibrations (gas phase, harmonic)

O=C(CC1CCCCC1)c1cc2nccnc2c2c1CCCCN2, C20H25N3O

Frequencies (harmonic, cm-1): 22, 24, 38, 74, 86, 96, 104, 131, 159, 182, 212, 231, 236, 240, 278, 307, 312, 329, 340, 344, 394, 403, 424, 442, 458, 462, 475, 494, 522, 535, 572, 590, 590, 630, 658, 687, 688, 701, 744, 778, 796, 805, 820, 847, 857, 862, 873, 887, 893, 908, 919, 930, 939, 962, 966, 983, 988, 990, 1022, 1051, 1055, 1071, 1075, 1094, 1102, 1105, 1123, 1126, 1131, 1179, 1183, 1197, 1199, 1208, 1220, 1248, 1270, 1281, 1286, 1294, 1297, 1303, 1306, 1316, 1343, 1347, 1360, 1362, 1375, 1379, 1387, 1389, 1390, 1391, 1394, 1401, 1409, 1410, 1454, 1466, 1475, 1482, 1483, 1487, 1490, 1492, 1492, 1496, 1502, 1509, 1510, 1552, 1599, 1614, 1647, 1737, 3005, 3006, 3013, 3016, 3020, 3021, 3023, 3034, 3035, 3044, 3049, 3058, 3063, 3075, 3075, 3077, 3080, 3092, 3094, 3100, 3114, 3167, 3183, 3212, 3577
Zero-point energy: 265.9 kcal/mol
Entropy at 298.15 K (vibrations below 60 cm^-1 counted as 60): 607.8 J/(mol K)
Rotational constants (GHz): 0.317, 0.170, 0.134

CC(C)(C)N1CCCC[C@H]1N[Si](C)(C)CC(=O)O, C13H28N2O2Si

Frequencies (harmonic, cm-1): 20, 33, 45, 61, 64, 76, 107, 134, 146, 157, 178, 183, 205, 206, 212, 232, 250, 261, 291, 302, 316, 328, 332, 342, 383, 400, 425, 426, 446, 468, 485, 523, 534, 580, 608, 611, 647, 683, 693, 707, 732, 763, 766, 820, 823, 838, 844, 853, 874, 894, 914, 924, 937, 944, 950, 957, 981, 1036, 1044, 1048, 1073, 1088, 1096, 1108, 1149, 1160, 1162, 1197, 1227, 1232, 1248, 1264, 1288, 1290, 1293, 1300, 1322, 1328, 1360, 1371, 1375, 1390, 1392, 1396, 1402, 1414, 1424, 1452, 1456, 1459, 1463, 1469, 1472, 1478, 1484, 1489, 1493, 1498, 1504, 1507, 1515, 1526, 1535, 1789, 2940, 3021, 3023, 3025, 3034, 3034, 3034, 3037, 3042, 3074, 3076, 3084, 3086, 3088, 3101, 3103, 3104, 3108, 3111, 3112, 3118, 3119, 3130, 3133, 3136, 3140, 3561, 3766
Zero-point energy: 254.9 kcal/mol
Entropy at 298.15 K (vibrations below 60 cm^-1 counted as 60): 635.0 J/(mol K)
Rotational constants (GHz): 0.465, 0.295, 0.264

CN(C)C=C=CS, C5H9NS

Frequencies (harmonic, cm-1): 66, 70, 164, 180, 227, 244, 261, 364, 378, 437, 458, 593, 712, 780, 860, 897, 954, 1052, 1081, 1125, 1152, 1179, 1248, 1301, 1362, 1446, 1447, 1482, 1488, 1499, 1511, 1531, 1992, 2708, 2977, 2980, 3086, 3089, 3132, 3137, 3152, 3156
Zero-point energy: 81.4 kcal/mol
Entropy at 298.15 K (vibrations below 60 cm^-1 counted as 60): 389.3 J/(mol K)
Rotational constants (GHz): 6.348, 0.865, 0.818

CN[C@H]1CCCC[C@H]1C[C@H]1CCc2ccccc2C1, C18H27N

Frequencies (harmonic, cm-1): 27, 36, 54, 61, 99, 125, 139, 177, 199, 206, 232, 256, 262, 278, 311, 340, 358, 401, 414, 440, 441, 468, 497, 509, 525, 577, 598, 625, 638, 716, 744, 756, 784, 790, 808, 823, 847, 860, 876, 888, 903, 918, 933, 952, 964, 970, 996, 997, 1027, 1050, 1053, 1060, 1082, 1091, 1102, 1116, 1122, 1133, 1137, 1145, 1148, 1164, 1173, 1179, 1192, 1213, 1214, 1229, 1241, 1258, 1273, 1282, 1291, 1297, 1311, 1327, 1337, 1344, 1348, 1366, 1369, 1378, 1381, 1384, 1392, 1397, 1409, 1413, 1416, 1460, 1476, 1480, 1483, 1485, 1489, 1490, 1493, 1499, 1500, 1508, 1513, 1528, 1532, 1628, 1654, 2913, 2957, 2993, 2998, 3004, 3008, 3011, 3012, 3018, 3024, 3026, 3039, 3039, 3056, 3068, 3069, 3074, 3075, 3080, 3085, 3088, 3125, 3163, 3165, 3188, 3203, 3536
Zero-point energy: 262.9 kcal/mol
Entropy at 298.15 K (vibrations below 60 cm^-1 counted as 60): 558.2 J/(mol K)
Rotational constants (GHz): 0.916, 0.164, 0.161

CN[C@H]1CCCC[C@@H]1C[C@H]1CCc2ccccc2C1, C18H27N

Frequencies (harmonic, cm-1): 18, 31, 51, 69, 95, 101, 131, 165, 172, 203, 224, 250, 261, 264, 325, 346, 369, 387, 426, 427, 441, 459, 477, 507, 513, 537, 563, 598, 636, 716, 743, 750, 756, 802, 811, 834, 845, 868, 873, 887, 916, 927, 936, 944, 968, 976, 996, 1015, 1027, 1045, 1059, 1070, 1075, 1083, 1100, 1122, 1123, 1131, 1145, 1148, 1159, 1163, 1173, 1182, 1196, 1213, 1217, 1227, 1238, 1255, 1272, 1280, 1292, 1304, 1314, 1324, 1328, 1338, 1343, 1351, 1369, 1375, 1378, 1381, 1388, 1391, 1396, 1406, 1415, 1458, 1476, 1483, 1486, 1489, 1489, 1490, 1493, 1495, 1500, 1502, 1507, 1530, 1531, 1628, 1654, 2979, 2986, 2990, 3000, 3002, 3004, 3009, 3010, 3014, 3016, 3020, 3022, 3059, 3067, 3071, 3072, 3073, 3076, 3077, 3080, 3081, 3117, 3163, 3166, 3187, 3202, 3501
Zero-point energy: 262.6 kcal/mol
Entropy at 298.15 K (vibrations below 60 cm^-1 counted as 60): 564.2 J/(mol K)
Rotational constants (GHz): 0.883, 0.153, 0.141

CCOc1cc(C(C)(C)C)c2nc(C(C)=O)oc2c1, C15H19NO3

Frequencies (harmonic, cm-1): 42, 49, 58, 90, 94, 97, 105, 118, 132, 197, 198, 236, 255, 267, 271, 272, 278, 305, 312, 333, 361, 367, 374, 393, 414, 508, 518, 551, 564, 607, 639, 648, 656, 698, 715, 789, 818, 820, 848, 856, 890, 914, 949, 955, 961, 967, 975, 992, 1025, 1046, 1058, 1063, 1087, 1145, 1150, 1180, 1189, 1224, 1245, 1252, 1268, 1277, 1311, 1315, 1374, 1382, 1397, 1399, 1404, 1414, 1428, 1435, 1456, 1470, 1476, 1486, 1494, 1498, 1498, 1509, 1510, 1514, 1526, 1532, 1536, 1575, 1633, 1667, 1761, 3016, 3029, 3030, 3034, 3054, 3057, 3060, 3101, 3103, 3110, 3111, 3131, 3132, 3134, 3136, 3142, 3172, 3219, 3244
Zero-point energy: 198.2 kcal/mol
Entropy at 298.15 K (vibrations below 60 cm^-1 counted as 60): 589.6 J/(mol K)
Rotational constants (GHz): 0.470, 0.256, 0.173